Enthalpies of isomers, computed (isolated molecules, 298.15 K, ±0.009 eV)

C13H27Cl2N2P

isomer: ΔH relative to the lowest isomer listed (eV)
C[C@@H]([P@@](C)CN(C)C)[C@@](Cl)(CCl)N1CCCCC1: 0.115
C[C@@H]([P@](C)CN(C)C)[C@](Cl)(CCl)N1CCCCC1: 0.012
C[C@@H]([P@](C)CN(C)C)[C@@](Cl)(CCl)N1CCCCC1: 0.049
C[C@@H]([P@@](C)CN(C)C)[C@](Cl)(CCl)N1CCCCC1: 0.000

C8H12N2O

CN(C)[C@@H]1CC[C@H](C#N)C1=O: 0.000
CN(C)[C@@H]1CC[C@@H](C#N)C1=O: 0.003

C5H6S

C#C/C=C/CS: 0.025
C#C/C=C\CS: 0.000